A relaxed molecule: computed positions (Å); atoms in the order of the SMILES, hydrogens last

C1: at (0.055, 2.462, 0.058)
O2: at (1.231, 1.735, -0.285)
C3: at (1.130, 0.623, -1.060)
C4: at (-0.224, 0.071, -1.402)
C5: at (-0.879, -0.629, -0.231)
C6: at (-2.224, -0.418, 0.064)
C7: at (-2.836, -1.073, 1.127)
C8: at (-2.087, -1.947, 1.902)
Cl9: at (-2.836, -2.759, 3.235)
C10: at (-0.746, -2.176, 1.626)
C11: at (-0.149, -1.517, 0.559)
N12: at (2.179, 0.029, -1.448)
C13: at (3.431, 0.588, -1.049)
F14: at (4.441, -0.190, -1.571)
H15: at (0.388, 3.263, 0.709)
H16: at (-0.658, 1.836, 0.589)
H17: at (-0.411, 2.892, -0.828)
H18: at (-0.061, -0.635, -2.214)
H19: at (-0.883, 0.857, -1.772)
H20: at (-2.805, 0.267, -0.540)
H21: at (-3.879, -0.908, 1.356)
H22: at (-0.180, -2.862, 2.239)
H23: at (0.894, -1.694, 0.334)
H24: at (3.544, 0.590, 0.036)
H25: at (3.562, 1.600, -1.434)

Bonds of each atom but hydrogen, with their lengths:
C1: O2 1.424, H15 1.085, H16 1.087, H17 1.090
O2: C1 1.424, C3 1.359
C3: O2 1.359, C4 1.502, N12 1.266
C4: C3 1.502, C5 1.513, H18 1.088, H19 1.090
C5: C4 1.513, C6 1.393, C11 1.395
C6: C5 1.393, C7 1.391, H20 1.082
C7: C6 1.391, C8 1.388, H21 1.081
C8: C7 1.388, Cl9 1.731, C10 1.388
Cl9: C8 1.731
C10: C8 1.388, C11 1.389, H22 1.080
C11: C5 1.395, C10 1.389, H23 1.082
N12: C3 1.266, C13 1.428
C13: N12 1.428, F14 1.378, H24 1.091, H25 1.091
F14: C13 1.378

Double bond: C3=N12
Aromatic bonds: C5:C6, C5:C11, C6:C7, C7:C8, C8:C10, C10:C11

SMILES: CO/C(Cc1ccc(Cl)cc1)=N\CF